Geometry (computed, gas phase, Å, at the energy minimum)

CSc1cccc(-c2ccccc2)n1, C12H11NS:

Rotational constants (GHz): 1.213, 0.371, 0.289

25
CSc1cccc(-c2ccccc2)n1
C -3.273 0.072 -1.812
S -3.864 0.345 -0.138
C -2.350 0.323 0.756
C -2.415 0.513 2.143
C -1.229 0.501 2.849
C -0.031 0.296 2.170
C -0.065 0.100 0.793
C 1.168 -0.124 0.005
C 2.313 -0.671 0.587
C 3.464 -0.868 -0.168
C 3.486 -0.519 -1.513
C 2.347 0.022 -2.101
C 1.195 0.213 -1.350
N -1.217 0.123 0.098
H -2.714 -0.857 -1.870
H -2.646 0.897 -2.136
H -4.165 0.015 -2.432
H -3.367 0.669 2.630
H -1.230 0.659 3.918
H 0.910 0.313 2.699
H 2.302 -0.970 1.626
H 4.340 -1.302 0.294
H 4.381 -0.671 -2.099
H 2.357 0.296 -3.147
H 0.304 0.625 -1.800

O=C(/C=C/[SiH3])OCB(O)O, C4H9BO4Si:

Rotational constants (GHz): 3.423, 0.396, 0.390

19
O=C(/C=C/[SiH3])OCB(O)O
O 0.114 1.454 0.092
C 0.324 0.315 -0.244
C 1.055 -0.701 0.555
C 1.506 -0.412 1.782
Si 2.429 -1.636 2.832
O -0.095 -0.205 -1.411
C -0.783 0.739 -2.268
B -2.231 1.100 -1.739
O -2.885 0.352 -0.811
O -2.850 2.168 -2.300
H 1.198 -1.669 0.092
H 1.303 0.594 2.140
H 2.593 -2.882 2.060
H 1.676 -1.912 4.070
H 3.751 -1.094 3.197
H -0.175 1.635 -2.378
H -0.835 0.240 -3.233
H -2.362 -0.384 -0.489
H -3.733 2.299 -1.948

O=C(/C=C\[SiH3])OCB(O)O, C4H9BO4Si:

Rotational constants (GHz): 3.806, 0.413, 0.375

19
O=C(/C=C\[SiH3])OCB(O)O
O -0.355 -0.475 1.251
C -0.110 -0.435 0.068
C -0.262 -1.585 -0.845
C -0.697 -2.759 -0.369
Si -1.152 -3.113 1.421
O 0.331 0.663 -0.564
C 0.508 1.831 0.270
B 0.951 3.029 -0.658
O 1.091 2.886 -2.001
O 1.189 4.228 -0.070
H -0.008 -1.428 -1.885
H -0.789 -3.568 -1.085
H -1.564 -4.535 1.431
H -2.299 -2.308 1.867
H 0.005 -2.972 2.319
H 1.248 1.612 1.040
H -0.426 2.043 0.792
H 0.894 1.988 -2.278
H 1.446 4.900 -0.704

Cn1ccnc1SC[Si](C)(C)C, C8H16N2SSi:

Rotational constants (GHz): 1.250, 0.456, 0.413

28
Cn1ccnc1SC[Si](C)(C)C
C -3.241 -1.489 -0.309
N -2.653 -0.228 -0.701
C -3.273 1.003 -0.716
C -2.335 1.885 -1.168
N -1.155 1.235 -1.450
C -1.387 -0.027 -1.159
S -0.269 -1.360 -1.323
C 1.283 -0.422 -1.270
Si 1.842 -0.020 0.486
C 3.315 1.122 0.360
C 0.479 0.793 1.463
C 2.339 -1.624 1.304
H -4.076 -1.295 0.357
H -3.593 -2.046 -1.175
H -2.496 -2.084 0.216
H -4.294 1.122 -0.404
H -2.435 2.946 -1.308
H 2.016 -1.065 -1.762
H 1.144 0.465 -1.887
H 4.135 0.656 -0.188
H 3.048 2.046 -0.157
H 3.688 1.390 1.350
H 0.165 1.729 1.002
H 0.824 1.002 2.478
H -0.397 0.147 1.535
H 1.504 -2.326 1.319
H 3.167 -2.098 0.774
H 2.655 -1.457 2.335

CC(C)(C)c1ccc(OC(=O)O)c2c1OCCC2, C14H18O4:

Rotational constants (GHz): 0.743, 0.288, 0.231

36
CC(C)(C)c1ccc(OC(=O)O)c2c1OCCC2
C -3.057 -1.011 -1.727
C -1.566 -0.671 -1.774
C -0.825 -1.943 -2.205
C -1.384 0.432 -2.825
C -1.057 -0.194 -0.412
C -1.906 -0.105 0.688
C -1.466 0.318 1.939
C -0.145 0.666 2.082
O 0.275 1.165 3.322
C 1.008 0.336 4.070
O 1.342 -0.782 3.793
O 1.316 0.978 5.202
C 0.763 0.622 1.030
C 0.290 0.174 -0.208
O 1.124 0.101 -1.289
C 2.521 0.110 -1.011
C 2.882 1.266 -0.109
C 2.192 1.058 1.229
H -3.370 -1.342 -2.718
H -3.663 -0.145 -1.459
H -3.268 -1.817 -1.025
H -0.976 -2.737 -1.473
H 0.241 -1.770 -2.315
H -1.220 -2.287 -3.163
H -1.947 1.322 -2.541
H -1.763 0.085 -3.788
H -0.340 0.707 -2.943
H -2.943 -0.378 0.582
H -2.136 0.378 2.783
H 1.836 0.356 5.722
H 3.001 0.176 -1.984
H 2.797 -0.840 -0.542
H 3.963 1.321 0.016
H 2.549 2.194 -0.577
H 2.720 0.290 1.801
H 2.212 1.969 1.828

CC(=O)Nc1cccnn1, C6H7N3O:

Rotational constants (GHz): 3.849, 0.818, 0.678

17
CC(=O)Nc1cccnn1
C -0.349 -1.446 -2.852
C 0.197 -0.552 -1.767
O 1.195 0.125 -1.913
N -0.525 -0.594 -0.600
C -0.268 0.069 0.598
C 0.809 0.940 0.803
C 0.892 1.499 2.056
C -0.079 1.161 2.997
N -1.079 0.325 2.740
N -1.171 -0.221 1.534
H -1.437 -1.422 -2.889
H -0.035 -2.472 -2.663
H 0.061 -1.123 -3.802
H -1.342 -1.182 -0.558
H 1.511 1.140 0.012
H 1.687 2.184 2.308
H -0.067 1.568 3.998